**Calculated geometry of C=C/C=C(\C(=O)CO)C(C)(C)C, C10H16O2 (gas phase, Å, at the energy minimum)**

28
C=C/C=C(\C(=O)CO)C(C)(C)C C10H16O2
C -0.690 2.159 1.018
H -1.564 -0.455 -1.486
H -1.291 2.550 1.840
H -1.306 -1.483 -3.681
H 1.382 -0.695 -2.444
C -0.491 -0.397 -1.350
H -0.499 -1.067 2.256
H -1.005 0.408 3.086
H 0.643 0.267 2.488
C 1.477 0.145 0.006
C -0.005 0.095 -0.197
H 0.348 2.438 1.181
C 2.190 -1.165 0.266
C -0.858 0.635 0.944
H 1.759 -1.597 1.176
H 0.374 -1.652 -4.432
O 2.117 1.178 0.010
C 0.308 -0.828 -2.489
H -2.503 -0.763 0.665
C -2.334 0.312 0.742
O 3.568 -0.976 0.399
H -2.733 0.792 -0.151
H 1.966 -1.857 -0.550
H -1.025 2.625 0.091
C -0.396 0.019 2.270
C -0.236 -1.350 -3.594
H -2.900 0.683 1.597
H 3.703 -0.020 0.341

Rotational constants (GHz): 0.933, 0.806, 0.525